Geometry (calculated, gas phase, Å, at the energy minimum)

25
C11H11FO2
C -3.319 -0.004 0.199
F 3.608 2.000 -0.031
H -4.334 0.365 0.217
C 1.712 0.201 -1.517
H 0.606 1.153 0.931
H -0.916 -0.992 -1.982
O 1.955 1.551 -1.489
H 2.766 -0.776 0.004
O 1.500 -0.379 -2.536
H 0.867 -2.205 -0.645
C -1.393 -0.769 -1.037
C -1.324 -0.686 1.362
H -3.106 0.005 2.336
C 1.765 -0.349 -0.103
H -3.231 -0.141 -1.941
C 0.735 -1.457 0.137
H 1.873 2.977 -0.058
C 2.240 1.963 -0.181
H 2.190 0.877 1.683
C 1.652 0.914 0.741
C -2.629 -0.206 1.389
H -0.792 -0.850 2.291
C -2.698 -0.288 -1.012
C -0.690 -0.970 0.152
H 0.963 -1.936 1.090
SMILES: O=C1O[C@H](F)C[C@H]1Cc1ccccc1